## Effects of one substituent, computed (gas phase, 298.15 K, ±0.6 kcal/mol)

### Bond dissociation enthalpy

| substituent | molecule | product | bond dissociation enthalpy (kcal/mol) |
| --- | --- | --- | --- |
| ethyl | CCCCC(C)c1ccccc1 | CCCC[C](C)c1ccccc1 + [H] | 87.2 |
| hydroxymethyl | CC(CCCO)c1ccccc1 | C[C](CCCO)c1ccccc1 + [H] | 86.4 |
| trifluoromethyl | CC(CCC(F)(F)F)c1ccccc1 | C[C](CCC(F)(F)F)c1ccccc1 + [H] | 88.6 |
| dimethylamino | CC(CCN(C)C)c1ccccc1 | C[C](CCN(C)C)c1ccccc1 + [H] | 88.3 |
| acetyl | CC(=O)CCC(C)c1ccccc1 | C[C](CCC(C)=O)c1ccccc1 + [H] | 88.4 |
| methoxycarbonyl | COC(=O)CCC(C)c1ccccc1 | COC(=O)CC[C](C)c1ccccc1 + [H] | 87.5 |
| hydroxy | CC(CCO)c1ccccc1 | C[C](CCO)c1ccccc1 + [H] | 87.9 |
| fluoro | CC(CCF)c1ccccc1 | C[C](CCF)c1ccccc1 + [H] | 87.8 |
| ethynyl | C#CCCC(C)c1ccccc1 | C#CCC[C](C)c1ccccc1 + [H] | 88.0 |
| nitro | CC(CC[N+](=O)[O-])c1ccccc1 | C[C](CC[N+](=O)[O-])c1ccccc1 + [H] | 88.4 |
| benzyl | CC(CCCc1ccccc1)c1ccccc1 | C[C](CCCc1ccccc1)c1ccccc1 + [H] | 87.7 |
| tert-butyl | CC(CCC(C)(C)C)c1ccccc1 | C[C](CCC(C)(C)C)c1ccccc1 + [H] | 87.1 |

### Hydrolysis of the C(=O)-N bond with O

| substituent | molecule | product | reaction enthalpy (kcal/mol) |
| --- | --- | --- | --- |
| mercapto | COC(=O)COC(=O)NCS | COC(=O)COC(=O)O + NCS | 8.5 |
| acetoxy | COC(=O)COC(=O)NCOC(C)=O | CC(=O)OCN + COC(=O)COC(=O)O | 8.5 |
| methylthio | COC(=O)COC(=O)NCSC | COC(=O)COC(=O)O + CSCN | 10.0 |
| tert-butyl | COC(=O)COC(=O)NCC(C)(C)C | CC(C)(C)CN + COC(=O)COC(=O)O | 10.6 |
| methylsulfonyl | COC(=O)COC(=O)NCS(C)(=O)=O | COC(=O)COC(=O)O + CS(=O)(=O)CN | 10.0 |
| formyl | COC(=O)COC(=O)NCC=O | COC(=O)COC(=O)O + NCC=O | 8.2 |
| methyl | CCNC(=O)OCC(=O)OC | CCN + COC(=O)COC(=O)O | 10.1 |
| cyclopropyl | COC(=O)COC(=O)NCC1CC1 | COC(=O)COC(=O)O + NCC1CC1 | 9.9 |
| ethynyl | C#CCNC(=O)OCC(=O)OC | C#CCN + COC(=O)COC(=O)O | 7.4 |
| benzyl | COC(=O)COC(=O)NCCc1ccccc1 | COC(=O)COC(=O)O + NCCc1ccccc1 | 10.6 |
| methoxy | COCNC(=O)OCC(=O)OC | COC(=O)COC(=O)O + COCN | 7.8 |
| phenyl | COC(=O)COC(=O)NCc1ccccc1 | COC(=O)COC(=O)O + NCc1ccccc1 | 10.6 |